Computed enthalpies of homolysis (gas phase, 298.15 K, some bonds left out, ±1.8 kJ/mol):

C#CBCC#N:

bond,radicals formed,enthalpy of homolysis (kJ/mol)
C-H,C#CB[CH]C#N + [H] (hydrogen atom),369
C-B,[BH]C#C + [CH2]C#N,391
B-H,C#C[B]CC#N + [H] (hydrogen atom),430
C-C,C#CB[CH2] + [C]#N,473
C-H,[C]#CBCC#N + [H] (hydrogen atom),555
C-B,[C]#C + [BH]CC#N,616

C#CBCCC=C:

bond,radicals formed,enthalpy of homolysis (kJ/mol)
C-C,C#CB[CH2] + [CH2]C=C (allyl radical),276
C-H,C#CBC[CH]C=C + [H] (hydrogen atom),352
C-H,C#CB[CH]CC=C + [H] (hydrogen atom),373
C-B,[BH]C#C + [CH2]CC=C,414
C-C,C#CBC[CH2] + [CH]=C (vinyl radical),416
B-H,C#C[B]CCC=C + [H] (hydrogen atom),423
C-H,C#CBCC[C]=C + [H] (hydrogen atom),450
C-H,[CH]=CCCBC#C + [H] (hydrogen atom),466
C-H,[C]#CBCCC=C + [H] (hydrogen atom),547
C-B,[C]#C + [BH]CCC=C,610

C#CBCP(C)C:

bond,radicals formed,enthalpy of homolysis (kJ/mol)
C-P,C#CB[CH2] + C[P]C,280
C-P,C#CBC[P]C + [CH3] (methyl radical),295
C-H,C#CB[CH]P(C)C + [H] (hydrogen atom),349
C-B,[BH]C#C + [CH2]P(C)C,403
C-H,C#CBCP([CH2])C + [H] (hydrogen atom),408
B-H,C#C[B]CP(C)C + [H] (hydrogen atom),420
C-H,[C]#CBCP(C)C + [H] (hydrogen atom),548
C-B,[C]#C + [BH]CP(C)C,611

C#CCBC:

bond,radicals formed,enthalpy of homolysis (kJ/mol)
C-H,C#C[CH]BC + [H] (hydrogen atom),348
C-B,C#C[CH2] + [BH]C,390
C-H,C#CCB[CH2] + [H] (hydrogen atom),398
B-H,C#CC[B]C + [H] (hydrogen atom),437
C-C,[C]#C + [CH2]BC,498
C-H,[C]#CCBC + [H] (hydrogen atom),553

C#CCBC(=C)C:

bond,radicals formed,enthalpy of homolysis (kJ/mol)
C-H,C#C[CH]BC(=C)C + [H] (hydrogen atom),343
C-C,C#CCB[C]=C + [CH3] (methyl radical),365
C-H,C#CCBC([CH2])=C + [H] (hydrogen atom),374
C-B,C#C[CH2] + [BH]C(=C)C,388
B-H,C#CC[B]C(=C)C + [H] (hydrogen atom),441
C-H,[CH]=C(C)BCC#C + [H] (hydrogen atom),457
C-C,[C]#C + [CH2]BC(=C)C,491
C-H,[C]#CCBC(=C)C + [H] (hydrogen atom),550

C#CCBCB(O)O:

bond,radicals formed,enthalpy of homolysis (kJ/mol)
C-H,C#C[CH]BCB(O)O + [H] (hydrogen atom),356
C-B,C#C[CH2] + [BH]CB(O)O,404
C-H,C#CCB[CH]B(O)O + [H] (hydrogen atom),409
C-B,C#CCB[CH2] + O[B]O,430
B-H,C#CC[B]CB(O)O + [H] (hydrogen atom),438
O-H,C#CCBCB([O])O + [H] (hydrogen atom),481
C-C,[C]#C + [CH2]BCB(O)O,513
C-H,[C]#CCBCB(O)O + [H] (hydrogen atom),551
B-O,C#CCBC[B]O + [OH] (hydroxyl radical),628

C#CCBCC(C)=O:

bond,radicals formed,enthalpy of homolysis (kJ/mol)
C-C,C#CCB[CH2] + C[C]=O (acetyl radical),321
C-H,C#C[CH]BCC(C)=O + [H] (hydrogen atom),348
C-C,C#CCBC[C]=O + [CH3] (methyl radical),353
C-H,C#CCB[CH]C(C)=O + [H] (hydrogen atom),384
C-B,C#C[CH2] + [BH]CC(C)=O,393
C-H,C#CCBCC([CH2])=O + [H] (hydrogen atom),404
B-H,C#CC[B]CC(C)=O + [H] (hydrogen atom),439
C-C,[C]#C + [CH2]BCC(C)=O,495
C-H,[C]#CCBCC(C)=O + [H] (hydrogen atom),555

C=C(C)CBS:

bond,radicals formed,enthalpy of homolysis (kJ/mol)
C-H,C=C(C)[CH]BS + [H] (hydrogen atom),337
S-H,C=C(C)CB[S] + [H] (hydrogen atom),355
C-B,[CH2]C(=C)C + [BH]S,367
C-H,[CH2]C(=C)CBS + [H] (hydrogen atom),371
C-C,C=[C]C + [CH2]BS,379
C-C,C=[C]CBS + [CH3] (methyl radical),416
B-H,C=C(C)C[B]S + [H] (hydrogen atom),433
C-H,[CH]=C(C)CBS + [H] (hydrogen atom),470